Electron affinities of radicals, calculated (isolated molecules, 298.15 K, ±0.6 kcal/mol)

radical                       anion                          electron affinity (kcal/mol)
CSC1=C[N]C(C=O)=N1            CSc1c[n-]c(C=O)n1              70.5
[CH2]C(=O)NCC(=O)C=CCOC(C)=O  [CH2-]C(=O)NCC(=O)C=CCOC(C)=O  41.6
CC(=O)[N]CC(=O)C=CCOC(C)=O    CC(=O)[N-]CC(=O)C=CCOC(C)=O    74.5
CC(=O)N[CH]C(=O)C=CCOC(C)=O   CC(=O)N[CH-]C(=O)C=CCOC(C)=O   50.2
[CH2]C(=O)OCC=CC(=O)CNC(C)=O  [CH2-]C(=O)OCC=CC(=O)CNC(C)=O  58.6
[CH2]S(=O)c1cccc(P(C)C)c1     [CH2-]S(=O)c1cccc(P(C)C)c1     48.8
[O-][N+]#C[CH]O               [O-][N+]#C[CH-]O               35.1
[O]CC#[N+][O-]                [O-]CC#[N+][O-]                66.2
N#C[CH]NC(=O)OCCc1ccccc1      N#C[CH-]NC(=O)OCCc1ccccc1      36.9
N#CC[N]C(=O)OCCc1ccccc1       N#CC[N-]C(=O)OCCc1ccccc1       80.0